# Enthalpies of isomers of C12H14N4O6S (calculated, gas phase, 298.15 K, ±1 kcal/mol)

isomer	enthalpy above the lowest of these (kcal/mol)
COC(=O)[C@H]1CCOC[C@@H]1S(=O)(=O)Nc1ccc2nnoc2n1	0.0
CO[C@H](OCCCO)Oc1nc(C=O)c(Oc2nccnn2)s1	29.6